Conformers, computed (gas phase, atoms numbered as in the SMILES, hydrogens last, ±0.4 kJ/mol)

**N#Cc1ccc(C(=O)N[C@]23OCC[C@H]2CNCS3)nc1**

{"conformer": "1", "shape": "C5-C6-C7-O8 0°; C6-C7-N9-C10 -170°; C7-N9-C10-O11 62°; N9 on C10 axial; O11 on C10 equatorial; C13 on C14 axial", "relative_energy_kj_per_mol": 0.0}
{"conformer": "2", "shape": "C5-C6-C7-O8 -1°; C6-C7-N9-C10 173°; C7-N9-C10-O11 166°; N9 on C10 equatorial; O11 on C10 axial; C13 on C14 equatorial", "relative_energy_kj_per_mol": 2.5}
{"conformer": "3", "shape": "C5-C6-C7-O8 0°; C6-C7-N9-C10 175°; C7-N9-C10-O11 -177°; N9 on C10 axial; O11 on C10 equatorial; C13 on C14 axial", "relative_energy_kj_per_mol": 4.0}
{"conformer": "4", "shape": "C5-C6-C7-O8 2°; C6-C7-N9-C10 -171°; C7-N9-C10-O11 69°", "relative_energy_kj_per_mol": 15.7}
{"conformer": "5", "shape": "C5-C6-C7-O8 -2°; C6-C7-N9-C10 170°; C7-N9-C10-O11 178°", "relative_energy_kj_per_mol": 16.7}

**N#Cc1ccc(C(F)(F)/C=N/O/C=N/O)cc1C(N)=O**

{"conformer": "1", "shape": "C5-C6-C7-F8 -18°; C6-C7-C10-N11 -97°; C10-N11-O12-C13 -111°; N11-O12-C13-N14 18°; C13-N14-O15-H25 -176°; hydrogen bond O15-H···O20 1.91 Å", "relative_energy_kj_per_mol": 0.0}
{"conformer": "2", "shape": "C5-C6-C7-F8 -139°; C6-C7-C10-N11 -3°; C10-N11-O12-C13 -178°; N11-O12-C13-N14 -180°; C13-N14-O15-H25 179°; hydrogen bond N19-H···N1 2.29 Å", "relative_energy_kj_per_mol": 3.2}
{"conformer": "3", "shape": "C5-C6-C7-F8 -139°; C6-C7-C10-N11 -2°; C10-N11-O12-C13 180°; N11-O12-C13-N14 -174°; C13-N14-O15-H25 -180°", "relative_energy_kj_per_mol": 3.2}
{"conformer": "4", "shape": "C5-C6-C7-F8 -36°; C6-C7-C10-N11 -5°; C10-N11-O12-C13 -174°; N11-O12-C13-N14 6°; C13-N14-O15-H25 -179°; hydrogen bond N19-H···N1 2.29 Å", "relative_energy_kj_per_mol": 8.6}
{"conformer": "5", "shape": "C5-C6-C7-F8 154°; C6-C7-C10-N11 100°; C10-N11-O12-C13 -180°; N11-O12-C13-N14 -179°; C13-N14-O15-H25 180°", "relative_energy_kj_per_mol": 8.8}

**N#Cc1ccc(C(F)(F)/C=N/O/C=N\O)cc1C(N)=O**

{"conformer": "1", "shape": "C5-C6-C7-F8 -30°; C6-C7-C10-N11 -1°; C10-N11-O12-C13 -179°; N11-O12-C13-N14 -180°; C13-N14-O15-H25 -179°; hydrogen bond N19-H···N1 2.29 Å", "relative_energy_kj_per_mol": 0.0}
{"conformer": "2", "shape": "C5-C6-C7-F8 -140°; C6-C7-C10-N11 -1°; C10-N11-O12-C13 -178°; N11-O12-C13-N14 -179°; C13-N14-O15-H25 -179°; hydrogen bond N19-H···N1 2.30 Å", "relative_energy_kj_per_mol": 0.0}
{"conformer": "3", "shape": "C5-C6-C7-F8 -119°; C6-C7-C10-N11 -11°; C10-N11-O12-C13 -161°; N11-O12-C13-N14 52°; C13-N14-O15-H25 -158°; hydrogen bond O15-H···O20 1.93 Å", "relative_energy_kj_per_mol": 1.7}
{"conformer": "4", "shape": "C5-C6-C7-F8 38°; C6-C7-C10-N11 103°; C10-N11-O12-C13 -178°; N11-O12-C13-N14 -178°; C13-N14-O15-H25 180°; hydrogen bond N19-H···N1 2.29 Å", "relative_energy_kj_per_mol": 5.4}